Computed interaction energies (isolated molecules, molecules kept rigid in the shapes that they have in contact, zero with the same shapes far apart, from a machine-learned potential, ±0.4 kJ/mol)

O=C=CB(O)O and CN (methylamine), H···N:

| distance (Å) | energy (kJ/mol) |
| --- | --- |
| 1.43 | -16 |
| 1.63 | -40 |
| 1.83 | -45 |
| 2.03 | -43 |
| 2.23 | -37 |
| 2.53 | -28 |
| 2.83 | -21 |
| 3.33 | -13 |
| 3.83 | -8 |
| 4.83 | -4 |
| 5.83 | -2 |
| 7.83 | -1 |

Oc1cncs1 and Cc1ccccc1 (toluene), S···C:

| distance (Å) | energy (kJ/mol) |
| --- | --- |
| 3.32 | -19 |
| 3.52 | -32 |
| 3.72 | -35 |
| 3.92 | -33 |
| 4.12 | -30 |
| 4.42 | -23 |
| 4.72 | -18 |
| 5.22 | -11 |
| 5.72 | -7 |
| 6.72 | -3 |
| 7.72 | -1 |
| 9.72 | 0 |

CCC=S and Cl (hydrogen chloride), S···H:

| distance (Å) | energy (kJ/mol) |
| --- | --- |
| 1.91 | -10 |
| 2.11 | -22 |
| 2.31 | -24 |
| 2.51 | -23 |
| 2.71 | -20 |
| 3.01 | -15 |
| 3.31 | -11 |
| 3.81 | -6 |
| 4.31 | -4 |
| 5.31 | -2 |
| 6.31 | -1 |
| 8.31 | 0 |

O/N=C(/O)CF and CC=O (acetaldehyde), H···O:

| distance (Å) | energy (kJ/mol) |
| --- | --- |
| 1.42 | -10 |
| 1.62 | -33 |
| 1.82 | -38 |
| 2.02 | -36 |
| 2.22 | -31 |
| 2.52 | -23 |
| 2.82 | -17 |
| 3.32 | -10 |
| 3.82 | -6 |
| 4.82 | -3 |
| 5.82 | -1 |
| 7.82 | -1 |